# Computed bond lengths and angles of Cl[C@]12CCCC[C@@H]1NCCC2 (isolated molecules, atoms numbered as in the SMILES, hydrogens last)

| bond | length (Å) |
| --- | --- |
| Cl1-C2 | 1.821 |
| C2-C3 | 1.522 |
| C3-C4 | 1.524 |
| C4-C5 | 1.526 |
| C5-C6 | 1.526 |
| C6-C7 | 1.519 |
| C7-N8 | 1.452 |
| N8-C9 | 1.461 |
| C9-C10 | 1.527 |
| C10-C11 | 1.524 |
| C7-C2 | 1.538 |
| C11-C2 | 1.523 |

| angle | value (degrees) |
| --- | --- |
| Cl1-C2-C3 | 107.9 |
| Cl1-C2-C7 | 108.7 |
| Cl1-C2-C11 | 107.4 |
| C3-C2-C7 | 110.7 |
| C3-C2-C11 | 112.3 |
| C7-C2-C11 | 109.8 |
| C2-C3-C4 | 112.8 |
| C3-C4-C5 | 111.0 |
| C4-C5-C6 | 111.6 |
| C5-C6-C7 | 110.9 |
| C6-C7-N8 | 111.7 |
| C6-C7-C2 | 112.2 |
| N8-C7-C2 | 113.9 |
| C7-N8-C9 | 111.7 |